# Calculated diels-Alder reaction with 1,3-butadiene with C=CC=C by substituent (gas phase, 298.15 K, ±0.4 kcal/mol)

| substituent | molecule | product | reaction enthalpy (kcal/mol) |
| --- | --- | --- | --- |
| chloro | C=CN(C)CCl | CN(CCl)C1CC=CCC1 | -35.0 |
| carboxy | C=CN(C)CC(=O)O | CN(CC(=O)O)C1CC=CCC1 | -34.8 |
| 4-fluorophenyl | C=CN(C)Cc1ccc(F)cc1 | CN(Cc1ccc(F)cc1)C1CC=CCC1 | -33.6 |
| hydroxy | C=CN(C)CO | CN(CO)C1CC=CCC1 | -33.4 |
| cyclopropyl | C=CN(C)CC1CC1 | CN(CC1CC1)C1CC=CCC1 | -32.6 |
| isopropyl | C=CN(C)CC(C)C | CC(C)CN(C)C1CC=CCC1 | -32.5 |
| propargyl | C#CCCN(C)C=C | C#CCCN(C)C1CC=CCC1 | -32.4 |
| amino | C=CN(C)CN | CN(CN)C1CC=CCC1 | -31.8 |